# Geometry (computed, gas phase, Å, at the energy minimum)

26
C12H11ClO2
C 2.1279 -0.0569 0.7168
C 2.4603 0.6294 1.8832
H -5.9692 0.7874 -2.5490
H -1.6465 2.0776 -0.9564
C 1.9156 -1.4334 0.7772
C -0.2579 0.4071 -1.2581
H 2.6376 1.5556 -0.5975
H -2.4834 -0.5940 -2.2053
C -1.5735 1.0665 -1.3317
C 2.5806 -0.0381 3.0949
C -3.9511 0.9995 -1.9587
H 2.1956 0.0440 -1.4273
C 1.9847 0.6875 -0.5772
Cl 2.5233 -2.2544 4.6322
H 1.6418 -1.9672 -0.1217
C -2.6281 0.4196 -1.8483
C 2.0361 -2.1162 1.9811
H -4.8803 -0.6793 -2.8351
H 2.6296 1.6976 1.8453
H 2.8395 0.4902 4.0002
H 1.8756 -3.1826 2.0340
O -0.0133 -0.7171 -1.6263
C 2.3676 -1.4096 3.1292
H -4.0790 2.0146 -1.6019
C -4.9919 0.3350 -2.4760
O 0.6584 1.2372 -0.7235
SMILES: C=C/C=C/C(=O)OCc1ccc(Cl)cc1

29
C10H16N2O
C 0.0582 1.5200 -4.1785
H -0.5309 -0.5541 3.6478
H -1.0439 -2.2216 3.3424
H -2.7253 -1.4344 1.6806
H 2.7005 1.9132 2.1041
C 0.3425 -0.0384 1.0618
H 0.6754 -2.7481 0.8516
H -1.0357 1.0642 -2.3655
O 0.9179 1.6155 -1.9802
N 0.2081 0.2915 -0.2396
H 0.6623 -1.7664 3.2081
C -0.0443 0.9296 -2.7960
C -0.3478 -2.3923 0.7254
C -2.0344 -0.6586 1.3490
H 2.5831 2.6608 -0.2948
H -0.6561 1.0320 -4.8396
C -0.3581 -1.4330 3.0299
H -2.2339 0.2449 1.9265
H -1.0253 -3.1817 1.0522
C -0.5913 -1.1286 1.5556
N 1.2016 0.5062 1.9099
H 0.1804 -0.1361 -2.7879
H -0.1607 2.5855 -4.1586
C 1.9460 1.8877 0.1039
H -0.5196 -2.1992 -0.3319
H -2.2238 -0.4470 0.2983
C 1.9980 1.4709 1.4098
C 0.9992 1.2383 -0.6999
H 1.0577 1.3791 -4.5844
SMILES: CCOc1ccnc(C(C)(C)C)n1

32
C11H20O
H 1.3131 -4.4561 1.7088
H -1.1356 -3.1628 0.3100
O 0.8932 1.9980 -0.5462
C -0.9632 3.2758 1.2728
H 2.6950 1.1487 -0.7295
H -0.4909 2.3387 -2.8718
C -1.1873 3.0655 -0.2170
H -1.7575 -0.2994 -1.9481
H -1.3880 -1.8826 1.4981
H 0.0977 3.3743 1.4907
H 1.6521 0.1429 1.3761
C -0.5063 1.8106 -0.7363
H 1.4417 0.3569 -1.6977
H 1.2484 -4.1257 -0.0222
C -0.7971 -2.7690 1.2703
C 1.6588 0.8127 -0.7268
H -0.8072 3.9189 -0.7830
H 0.9970 -2.0179 2.1755
H 2.5781 -3.4853 0.9444
H -0.8441 0.9466 -0.1506
C -1.4436 0.4806 -2.6309
H -2.2536 2.9838 -0.4340
C 0.9517 -1.4110 0.1537
H -1.6672 0.3440 -3.6792
C 1.5106 -3.7007 0.9483
H -1.4711 4.1737 1.6213
H -0.9994 -3.5234 2.0308
C 0.6933 -2.4382 1.2132
C 1.4278 -0.1840 0.3651
H 0.7165 -1.7107 -0.8667
C -0.8145 1.5655 -2.1826
H -1.3482 2.4295 1.8434
SMILES: C=C[C@H](CC)OC/C=C/C(C)C